Conformers (computed, gas phase, atoms numbered as in the SMILES, hydrogens last, ±0.1 kcal/mol):

CC(C)(C)N1CCN(F)CC1

| conformer | shape | relative energy (kcal/mol) |
| --- | --- | --- |
| 1 | C1-C2-N5-C6 -175°; C2 on N5 equatorial; F9 on N8 equatorial | 0.00 |
| 2 | C1-C2-N5-C6 175°; C2 on N5 equatorial; F9 on N8 axial | 0.93 |
| 3 | C1-C2-N5-C6 65° | 8.00 |

C=C[C@@](N)(C#N)C[C@@H]1CO1

| conformer | shape | relative energy (kcal/mol) |
| --- | --- | --- |
| 1 | C1-C2-C3-N4 -119°; C2-C3-N4-H14 60°; C2-C3-C7-C8 -59°; C3-C7-C8-C9 154° | 0.00 |
| 2 | C1-C2-C3-N4 9°; C2-C3-N4-H14 179°; C2-C3-C7-C8 -62°; C3-C7-C8-C9 148° | 0.74 |
| 3 | C1-C2-C3-N4 -127°; C2-C3-N4-H14 177°; C2-C3-C7-C8 57°; C3-C7-C8-C9 -98° | 0.75 |
| 4 | C1-C2-C3-N4 -126°; C2-C3-N4-H14 72°; C2-C3-C7-C8 73°; C3-C7-C8-C9 155° | 1.23 |
| 5 | C1-C2-C3-N4 10°; C2-C3-N4-H14 -75°; C2-C3-C7-C8 57°; C3-C7-C8-C9 139°; hydrogen bond N4-H···O10 2.16 Å | 1.38 |

C=C[C@@](N)(C#N)C[C@H]1CO1

| conformer | shape | relative energy (kcal/mol) |
| --- | --- | --- |
| 1 | C1-C2-C3-N4 11°; C2-C3-N4-H14 -168°; C2-C3-C7-C8 -169°; C3-C7-C8-C9 -141°; hydrogen bond N4-H···O10 2.18 Å | 0.00 |
| 2 | C1-C2-C3-N4 -120°; C2-C3-N4-H14 174°; C2-C3-C7-C8 57°; C3-C7-C8-C9 -153° | 0.84 |
| 3 | C1-C2-C3-N4 -123°; C2-C3-N4-H14 62°; C2-C3-C7-C8 -64°; C3-C7-C8-C9 95° | 0.91 |
| 4 | C1-C2-C3-N4 -124°; C2-C3-N4-H14 56°; C2-C3-C7-C8 176°; C3-C7-C8-C9 90° | 1.00 |
| 5 | C1-C2-C3-N4 -125°; C2-C3-N4-H14 180°; C2-C3-C7-C8 -64°; C3-C7-C8-C9 -154° | 1.83 |

O=Cc1nncnc1Cl

| conformer | shape | relative energy (kcal/mol) |
| --- | --- | --- |
| 1 | O1-C2-C3-N4 -179° | 0.00 |
| 2 | O1-C2-C3-N4 -1° | 2.83 |

11
O=Cc1nncnc1Cl conformer 1, 0.00 kcal/mol
O 0.52 2.83 0.20
C 1.06 1.78 -0.01
C 0.37 0.45 -0.02
N 1.20 -0.56 -0.27
N 0.75 -1.80 -0.31
C -0.55 -1.98 -0.10
N -1.46 -1.03 0.15
C -1.00 0.19 0.19
Cl -2.12 1.44 0.51
H 2.13 1.68 -0.22
H -0.90 -3.00 -0.13

11
O=Cc1nncnc1Cl conformer 2, 2.83 kcal/mol
O 0.99 -2.69 -0.76
C 0.11 -1.87 -0.86
C 0.16 -0.54 -0.17
N 1.23 -0.30 0.59
N 1.34 0.85 1.22
C 0.35 1.74 1.07
N -0.75 1.59 0.34
C -0.84 0.43 -0.28
Cl -2.25 0.17 -1.25
H -0.79 -2.06 -1.47
H 0.47 2.67 1.60

C[Si](C)(C)n1ncc(Cc2cnccn2)n1

| conformer | shape | relative energy (kcal/mol) |
| --- | --- | --- |
| 1 | C1-Si2-N5-N6 -102°; C7-C8-C9-C10 62°; C8-C9-C10-C11 102° | 0.00 |
| 2 | C1-Si2-N5-N6 168°; C7-C8-C9-C10 -63°; C8-C9-C10-C11 -106° | 0.00 |
| 3 | C1-Si2-N5-N6 -167°; C7-C8-C9-C10 62°; C8-C9-C10-C11 88° | 0.10 |
| 4 | C1-Si2-N5-N6 139°; C7-C8-C9-C10 75°; C8-C9-C10-C11 80° | 0.12 |
| 5 | C1-Si2-N5-N6 93°; C7-C8-C9-C10 87°; C8-C9-C10-C11 84° | 0.13 |

OB(O)N1CC[C@@H]2CCN[C@@H]21

| conformer | shape | relative energy (kcal/mol) |
| --- | --- | --- |
| 1 | H12-O1-B2-O3 -3°; O1-B2-O3-H13 -2°; O1-B2-N4-C5 5°; hydrogen bond N10-H···O3 2.27 Å | 0.00 |
| 2 | H12-O1-B2-O3 -2°; O1-B2-O3-H13 -2°; O1-B2-N4-C5 -3° | 1.18 |
| 3 | H12-O1-B2-O3 2°; O1-B2-O3-H13 1°; O1-B2-N4-C5 -171° | 1.57 |
| 4 | H12-O1-B2-O3 0°; O1-B2-O3-H13 0°; O1-B2-N4-C5 179° | 1.73 |